**Acidities (computed, gas phase, 298.15 K, ±0.4 kcal/mol)**

NC=NO

| ion formed | atom | deprotonation enthalpy (kcal/mol) |
| --- | --- | --- |
| [NH-]C=NO | N | 366.3 |
| NC=N[O-] | O | 367.2 |

C=COC(C=C)CO

| ion formed | atom | deprotonation enthalpy (kcal/mol) |
| --- | --- | --- |
| C=COC(C=C)C[O-] | O | 367.8 |